Tautomers (computed, isolated molecules, 298.15 K, ±0.5 kcal/mol)

tautomer A: tautomer B | ΔH (A to B) (kcal/mol) | ΔG (A to B) (kcal/mol) | B at equilibrium (%)
CC(=O)OC1C=CC=CC1=O: CC(=O)Oc1ccccc1O | -20.9 | -20.2 | >99
CC(=O)OC1C=CC=CC1=O: C=C(O)OC1C=CC=CC1=O | 25.1 | 26.3 | <1
CC(=O)OC1C=CC=CC1=O: C=C(O)Oc1ccccc1O | 3.9 | 4.6 | <1
CC(=O)OC1C=CC=CC1=O: CC(=O)OC1=CC=CCC1=O | -2.4 | -2.6 | 99